Computed conformers (isolated molecules, atoms numbered as in the SMILES, hydrogens last, from a machine-learned potential, ±0.4 kJ/mol)

CC(C)(C)C(=N)Cc1ccc(Cl)cc1:

conformer  shape                                                energy above the lowest (kJ/mol)
1          C1-C2-C5-N6 14°; C2-C5-C7-C8 -168°; C5-C7-C8-C9 80°  0.00
2          C1-C2-C5-N6 10°; C2-C5-C7-C8 93°; C5-C7-C8-C9 -130°  2.02
3          C1-C2-C5-N6 -145°; C2-C5-C7-C8 72°; C5-C7-C8-C9 58°  4.69

C/N=C/c1ccco1:

conformer  shape             energy above the lowest (kJ/mol)
1          N2-C3-C4-C5 0°    0.00
2          N2-C3-C4-C5 180°  3.32

C/N=C\c1ccco1:

conformer  shape              energy above the lowest (kJ/mol)
1          N2-C3-C4-C5 0°     0.00
2          N2-C3-C4-C5 -180°  3.50